Electron affinities of radicals, calculated (gas phase, 298.15 K, ±2 kJ/mol):

| radical | anion | electron affinity (kJ/mol) |
| --- | --- | --- |
| [NH]C1CCN(C=O)C(=O)C1 | [NH-]C1CCN(C=O)C(=O)C1 | 157.7 |
| NC1[CH]C(=O)N(C=O)CC1 | NC1[CH-]C(=O)N(C=O)CC1 | 226.4 |
| NCCNC(=O)[N]Cc1ccccc1 | NCCNC(=O)[N-]Cc1ccccc1 | 258.0 |
| NCC[N]C(=O)NCc1ccccc1 | NCC[N-]C(=O)NCc1ccccc1 | 263.1 |
| [CH2]C(=O)Oc1nc2ccc(N(C)C)cc2[nH]1 | [CH2-]C(=O)Oc1nc2ccc(N(C)C)cc2[nH]1 | 265.8 |
| [CH2]C(=O)CC(=O)OC(=O)CBr | [CH2-]C(=O)CC(=O)OC(=O)CBr | 266.6 |
| CC(=O)CC(=O)OC(=O)[CH]Br | CC(=O)CC(=O)OC(=O)[CH-]Br | 283.4 |
| CC(=O)OC1=Nc2ccc(N(C)C)cc2[N]1 | CC(=O)Oc1nc2ccc(N(C)C)cc2[n-]1 | 288.8 |
| CC(=O)[CH]C(=O)OC(=O)CBr | CC(=O)[CH-]C(=O)OC(=O)CBr | 343.2 |
| COC1COSC1Cc1cc(Cc2ncno2)c(C([O])=O)cn1 | COC1COSC1Cc1cc(Cc2ncno2)c(C(=O)[O-])cn1 | 398.9 |